Computed bonds broken and formed (gas phase, 298.15 K, bond dissociation enthalpies in kJ/mol, from a machine-learned potential, ±2 kJ/mol):

C#CCCCC=O + F → C#CCCCF + C=O; broken C-C in C#CCCCC=O 353, F-H in F 570; formed C-F in C#CCCCF 475, C-H in C=O 368; ΔH 923 - 843 = 80 kJ/mol

NN1CCN(Br)CC1 + CCl → C + NN1CCN(Br)CC1Cl; broken H-C in NN1CCN(Br)CC1 392, C-Cl in CCl 350; formed H-C in C 438, C-Cl in NN1CCN(Br)CC1Cl 333; ΔH 742 - 771 = -29 kJ/mol